Electron affinities of radicals (calculated, isolated molecules, 298.15 K, ±0.5 kcal/mol)

radical: anion; electron affinity (kcal/mol)
CCC1CCCC(C[NH])O1: CCC1CCCC(C[NH-])O1; 19.3
CCC1CCCC(C([O])=O)O1: CCC1CCCC(C(=O)[O-])O1; 83.2